Calculated positions (Å), a relaxed molecule. Atoms in the order of the SMILES, hydrogens last

FC(F)CC#Cc1ccco1

Bonds of each atom but hydrogen, with their lengths:
F1: C2 1.354
C2: F1 1.354, F3 1.358, C4 1.512, H12 1.089
F3: C2 1.358
C4: C2 1.512, C5 1.456, H13 1.090, H14 1.090
C5: C4 1.456, C6 1.208
C6: C5 1.208, C7 1.412
C7: C6 1.412, C8 1.362, O11 1.367
C8: C7 1.362, C9 1.427, H15 1.074
C9: C8 1.427, C10 1.355, H16 1.075
C10: C9 1.355, O11 1.357, H17 1.074
O11: C7 1.367, C10 1.357

Triple bond: C5#C6
Aromatic bonds: C7:C8, C7:O11, C8:C9, C9:C10, C10:O11

Angles: F1–C2–F3 107°, F1–C2–C4 110°, F3–C2–C4 109°, C2–C4–C5 112°, C4–C5–C6 178°, C5–C6–C7 179°, C6–C7–C8 132°, C6–C7–O11 118°, C8–C7–O11 110°, C7–C8–C9 106°, C8–C9–C10 106°, C9–C10–O11 111°, C7–O11–C10 107°

atom x y z
F1 -0.458 1.728 3.052
C2 -0.435 2.644 2.055
F3 -0.224 3.857 2.629
C4 0.700 2.348 1.101
C5 0.491 1.100 0.380
C6 0.278 0.065 -0.206
C7 0.052 -1.154 -0.882
C8 0.506 -2.420 -0.666
C9 -0.073 -3.231 -1.688
C10 -0.831 -2.399 -2.443
O11 -0.772 -1.128 -1.972
H12 -1.414 2.654 1.579
H13 0.778 3.180 0.401
H14 1.622 2.310 1.681
H15 1.167 -2.722 0.125
H16 0.059 -4.287 -1.840
H17 -1.448 -2.547 -3.309